Conformers (calculated, isolated molecules, atoms numbered as in the SMILES, hydrogens last, from a machine-learned potential, ±0.1 kcal/mol)

**O=C(Nc1ccncn1)N[C@H]1N[C@H]2CCC[C@H]2CS1**

{"conformer": "1", "shape": "O1-C2-N3-C4 -3°; C2-N3-C4-C5 -5°; O1-C2-N10-C11 155°; C2-N10-C11-N12 77°; hydrogen bond N3-H···N12 2.10 Å", "relative_energy_kcal_per_mol": 0.00}
{"conformer": "2", "shape": "O1-C2-N3-C4 -178°; C2-N3-C4-C5 -180°; O1-C2-N10-C11 6°; C2-N10-C11-N12 -58°; hydrogen bond N10-H···N9 1.92 Å; hydrogen bond N12-H···O1 2.15 Å", "relative_energy_kcal_per_mol": 0.41}
{"conformer": "3", "shape": "O1-C2-N3-C4 179°; C2-N3-C4-C5 179°; O1-C2-N10-C11 3°; C2-N10-C11-N12 87°; hydrogen bond N10-H···N9 1.94 Å", "relative_energy_kcal_per_mol": 1.35}
{"conformer": "4", "shape": "O1-C2-N3-C4 -177°; C2-N3-C4-C5 179°; O1-C2-N10-C11 7°; C2-N10-C11-N12 86°; hydrogen bond N10-H···N9 1.93 Å", "relative_energy_kcal_per_mol": 2.71}
{"conformer": "5", "shape": "O1-C2-N3-C4 0°; C2-N3-C4-C5 -5°; O1-C2-N10-C11 12°; C2-N10-C11-N12 86°; N10 on C11 equatorial; C14 on C13 equatorial; C16 on C17 axial", "relative_energy_kcal_per_mol": 2.87}

**O=C(Nc1ccncn1)N[C@H]1N[C@@H]2CCC[C@H]2CS1**

{"conformer": "1", "shape": "O1-C2-N3-C4 176°; C2-N3-C4-C5 -179°; O1-C2-N10-C11 -10°; C2-N10-C11-N12 134°; N10 on C11 axial; C14 on C13 equatorial; C16 on C17 equatorial; hydrogen bond N10-H···N9 1.90 Å", "relative_energy_kcal_per_mol": 0.00}
{"conformer": "2", "shape": "O1-C2-N3-C4 4°; C2-N3-C4-C5 6°; O1-C2-N10-C11 -148°; C2-N10-C11-N12 158°; N10 on C11 axial; C14 on C13 equatorial; C16 on C17 equatorial", "relative_energy_kcal_per_mol": 0.95}
{"conformer": "3", "shape": "O1-C2-N3-C4 2°; C2-N3-C4-C5 4°; O1-C2-N10-C11 -6°; C2-N10-C11-N12 85°; N10 on C11 axial; C14 on C13 equatorial; C16 on C17 equatorial", "relative_energy_kcal_per_mol": 2.07}
{"conformer": "4", "shape": "O1-C2-N3-C4 -166°; C2-N3-C4-C5 16°; O1-C2-N10-C11 -7°; C2-N10-C11-N12 68°; N10 on C11 axial; C14 on C13 equatorial; C16 on C17 equatorial; hydrogen bond N12-H···O1 2.30 Å", "relative_energy_kcal_per_mol": 2.65}

**CCO[C@]1(OC)C[C@]1(C)N**

{"conformer": "1", "shape": "C1-C2-O3-C4 -170°; C2-O3-C4-O5 -61°; O3-C4-O5-C6 -66°; C7-C8-N10-H24 80°", "relative_energy_kcal_per_mol": 0.00}
{"conformer": "2", "shape": "C1-C2-O3-C4 176°; C2-O3-C4-O5 66°; O3-C4-O5-C6 62°; C7-C8-N10-H24 -52°", "relative_energy_kcal_per_mol": 0.27}
{"conformer": "3", "shape": "C1-C2-O3-C4 176°; C2-O3-C4-O5 65°; O3-C4-O5-C6 64°; C7-C8-N10-H24 -47°", "relative_energy_kcal_per_mol": 0.49}
{"conformer": "4", "shape": "C1-C2-O3-C4 102°; C2-O3-C4-O5 -65°; O3-C4-O5-C6 -70°; C7-C8-N10-H24 -161°", "relative_energy_kcal_per_mol": 1.57}
{"conformer": "5", "shape": "C1-C2-O3-C4 -63°; C2-O3-C4-O5 -48°; O3-C4-O5-C6 -69°; C7-C8-N10-H24 -160°", "relative_energy_kcal_per_mol": 1.92}

**CCO[C@]1(OC)C[C@@]1(C)N**

{"conformer": "1", "shape": "C1-C2-O3-C4 -179°; C2-O3-C4-O5 67°; O3-C4-O5-C6 61°; C7-C8-N10-H24 -79°", "relative_energy_kcal_per_mol": 0.00}
{"conformer": "2", "shape": "C1-C2-O3-C4 -169°; C2-O3-C4-O5 -62°; O3-C4-O5-C6 -66°; C7-C8-N10-H24 -68°", "relative_energy_kcal_per_mol": 0.14}
{"conformer": "3", "shape": "C1-C2-O3-C4 -175°; C2-O3-C4-O5 -63°; O3-C4-O5-C6 -66°; C7-C8-N10-H24 162°", "relative_energy_kcal_per_mol": 0.34}
{"conformer": "4", "shape": "C1-C2-O3-C4 178°; C2-O3-C4-O5 68°; O3-C4-O5-C6 59°; C7-C8-N10-H24 162°", "relative_energy_kcal_per_mol": 0.60}

**N[C@H]1CCC[C@H](C=O)O1**

{"conformer": "1", "shape": "H10-N1-C2-C3 -59°; C5-C6-C7-O8 25°; N1 on C2 equatorial; C7 on C6 axial", "relative_energy_kcal_per_mol": 0.00}
{"conformer": "2", "shape": "H10-N1-C2-C3 167°; C5-C6-C7-O8 37°; N1 on C2 axial; C7 on C6 equatorial", "relative_energy_kcal_per_mol": 1.58}
{"conformer": "3", "shape": "H10-N1-C2-C3 -55°; C5-C6-C7-O8 -123°; N1 on C2 axial; C7 on C6 equatorial", "relative_energy_kcal_per_mol": 3.44}
{"conformer": "4", "shape": "H10-N1-C2-C3 175°; C5-C6-C7-O8 26°; N1 on C2 equatorial; C7 on C6 axial", "relative_energy_kcal_per_mol": 3.50}
{"conformer": "5", "shape": "H10-N1-C2-C3 170°; C5-C6-C7-O8 -121°; N1 on C2 axial; C7 on C6 equatorial", "relative_energy_kcal_per_mol": 3.71}

**N[C@H]1CCC[C@@H](C=O)O1**

{"conformer": "1", "shape": "H10-N1-C2-C3 -178°; C5-C6-C7-O8 -44°; N1 on C2 equatorial; C7 on C6 equatorial", "relative_energy_kcal_per_mol": 0.00}
{"conformer": "2", "shape": "H10-N1-C2-C3 -61°; C5-C6-C7-O8 122°; N1 on C2 equatorial; C7 on C6 equatorial", "relative_energy_kcal_per_mol": 2.18}
{"conformer": "3", "shape": "H10-N1-C2-C3 40°; C5-C6-C7-O8 -23°; N1 on C2 axial; C7 on C6 axial", "relative_energy_kcal_per_mol": 2.63}
{"conformer": "4", "shape": "H10-N1-C2-C3 -51°; C5-C6-C7-O8 -15°; N1 on C2 axial; C7 on C6 axial", "relative_energy_kcal_per_mol": 2.95}
{"conformer": "5", "shape": "H10-N1-C2-C3 172°; C5-C6-C7-O8 -50°; N1 on C2 equatorial; C7 on C6 equatorial", "relative_energy_kcal_per_mol": 3.54}